**Tautomers, calculated (isolated molecules, 298.15 K, machine-learned potential, ±0.7 kcal/mol)**

tautomer A: tautomer B, ΔH (A to B) (kcal/mol), ΔG (A to B) (kcal/mol)
C(#Cc1ccns1)c1nnc[nH]1: C(#Cc1ccns1)c1nc[nH]n1, -5.2, -5.1
C(#Cc1ccns1)c1ncn[nH]1: C(#Cc1ccns1)c1nc[nH]n1, 0.4, 0.4
C(=Cc1ncn[nH]1)c1ccc2scnc2c1: C(=Cc1nc[nH]n1)c1ccc2scnc2c1, -0.5, -0.3
C(=Cc1nnc[nH]1)c1ccc2scnc2c1: C(=Cc1nc[nH]n1)c1ccc2scnc2c1, -6.8, -6.6
C1=NC(=CCc2ccc3scnc3c2)N=N1: C(=Cc1nc[nH]n1)c1ccc2scnc2c1, -27.4, -27.5
C1=NC(=CCc2c[nH]nn2)N=C1: C(=Cc1ncc[nH]1)c1cnn[nH]1, -22.0, -21.0
C(=Cc1ncc[nH]1)c1cn[nH]n1: C(=Cc1ncc[nH]1)c1cnn[nH]1, -2.2, -1.1
C1=NC(=CCc2cnn[nH]2)N=C1: C(=Cc1ncc[nH]1)c1cnn[nH]1, -20.9, -20.2
C(=NC1CCCNC1)C1=NNC2=NCCC12: C(=NC1CCCNC1)c1n[nH]c2c1CCN2, -5.8, -6.1
C(NC1CCCNC1)=C1N=NC2=C1CCN2: C(=NC1CCCNC1)c1n[nH]c2c1CCN2, -13.3, -13.4
C(NC1CCCNC1)=C1N=NC2=NCCC12: C(=NC1CCCNC1)c1n[nH]c2c1CCN2, -18.1, -18.5
C1=CC(=CNC2CCCOC2)N=N1: C(=NC1CCCOC1)c1cc[nH]n1, -15.7, -15.7
C(=NC1CCCOC1)c1ccn[nH]1: C(=NC1CCCOC1)c1cc[nH]n1, 0.9, 0.9
C(=NOCSC12CCCCNC1CCOCC2)c1cn[nH]n1: C(=NOCSC12CCCCNC1CCOCC2)c1cnn[nH]1, 0.0, 1.1
C(=NOCSC12CCCCNC1CCOCC2)c1c[nH]nn1: C(=NOCSC12CCCCNC1CCOCC2)c1cnn[nH]1, -3.6, -2.6
C1=NN=NC1=CNOCSC12CCCCNC1CCOCC2: C(=NOCSC12CCCCNC1CCOCC2)c1cnn[nH]1, -29.3, -27.9
C(=Nc1cc2c(c3cn[nH]c13)CCC2)C1CC1: C(=Nc1cc2c(c3c[nH]nc13)CCC2)C1CC1, 5.4, 5.5
C(Nc1cc2c(c3cn[nH]c13)CCC2)=C1CC1: C(=Nc1cc2c(c3c[nH]nc13)CCC2)C1CC1, -11.1, -11.1
C(Nc1cc2c(c3c[nH]nc13)CCC2)=C1CC1: C(=Nc1cc2c(c3c[nH]nc13)CCC2)C1CC1, -12.7, -12.0
C(Nc1ccc2ccccc2n1)=C1NCCS1: C(=Nc1ccc2ccccc2n1)C1NCCS1, 4.2, 4.0
C(N=c1ccc2ccccc2[nH]1)=C1NCCS1: C(=Nc1ccc2ccccc2n1)C1NCCS1, -2.7, -2.7